Calculated forces (±0.009 eV/Å), one bond to hydrogen stretched or pressed. Atoms in the order of the SMILES, hydrogens last

molecule                           bond    relaxed length (Å)  length (Å)  force on H, away from its neighbour (eV/Å)  energy above the relaxed shape (eV)
C[C@@H](C[C@H]1CO1)OC(=O)Cc1cccs1  C1–H16  1.09                1.21        -2.64                                       0.16